Calculated electron affinities of radicals (isolated molecules, 298.15 K, machine-learned potential, ±2 kJ/mol):

{"radical": "CC(=O)Oc1nc([S])cs1", "anion": "CC(=O)Oc1nc([S-])cs1", "electron_affinity_kj_per_mol": 254.2}
{"radical": "[CH2]C(=O)c1csc(Br)n1", "anion": "[CH2-]C(=O)c1csc(Br)n1", "electron_affinity_kj_per_mol": 219.9}
{"radical": "[CH2]C(=O)c1csc(C#N)n1", "anion": "[CH2-]C(=O)c1csc(C#N)n1", "electron_affinity_kj_per_mol": 242.9}
{"radical": "[CH2]C(=O)c1csc(C(C)=O)n1", "anion": "[CH2-]C(=O)c1csc(C(C)=O)n1", "electron_affinity_kj_per_mol": 225.2}
{"radical": "[CH2]C(=O)c1nc(C(C)=O)cs1", "anion": "[CH2-]C(=O)c1nc(C(C)=O)cs1", "electron_affinity_kj_per_mol": 250.4}